Conformers, calculated (gas phase, atoms numbered as in the SMILES, hydrogens last, from a machine-learned potential, ±0.004 eV):

**O=C(O)/C=C\c1cccc(Cl)c1**

conformer  shape                                                   energy above the lowest (eV)
1          O1-C2-O3-H13 0°; O1-C2-C4-C5 -5°; C4-C5-C6-C7 150°      0.000
2          O1-C2-O3-H13 1°; O1-C2-C4-C5 -167°; C4-C5-C6-C7 -138°   0.039
3          O1-C2-O3-H13 179°; O1-C2-C4-C5 -149°; C4-C5-C6-C7 43°   0.154
4          O1-C2-O3-H13 -179°; O1-C2-C4-C5 153°; C4-C5-C6-C7 137°  0.167
5          O1-C2-O3-H13 178°; O1-C2-C4-C5 -22°; C4-C5-C6-C7 -23°   0.227

**O=C(O)/C=C/c1cccc(O)c1**

conformer  shape                                                                    energy above the lowest (eV)
1          O1-C2-O3-H13 0°; O1-C2-C4-C5 1°; C4-C5-C6-C7 177°; C9-C10-O11-H19 180°   0.000
2          O1-C2-O3-H13 0°; O1-C2-C4-C5 1°; C4-C5-C6-C7 177°; C9-C10-O11-H19 0°     0.002
3          O1-C2-O3-H13 0°; O1-C2-C4-C5 0°; C4-C5-C6-C7 -1°; C9-C10-O11-H19 0°      0.006
4          O1-C2-O3-H13 -180°; O1-C2-C4-C5 1°; C4-C5-C6-C7 176°; C9-C10-O11-H19 0°  0.235
5          O1-C2-O3-H13 180°; O1-C2-C4-C5 0°; C4-C5-C6-C7 -6°; C9-C10-O11-H19 0°    0.244